Isomers of C8H10O2S, computed (isolated molecules, 298.15 K, ±0.9 kJ/mol)

| isomer | ΔH relative to the lowest isomer listed (kJ/mol) |
| --- | --- |
| C[S@](=O)[C@H](O)c1ccccc1 | 0 |
| C[S@](=O)[C@@H](O)c1ccccc1 | 8 |